**Calculated enthalpies of homolysis (isolated molecules, 298.15 K, ±2 kJ/mol)**

O=C1OC(C2CC2)CC1c1ccccc1

bond: radicals formed; enthalpy of homolysis (kJ/mol)
- C-C: O=C1O[CH]CC1c1ccccc1 + [CH]1CC1; 414
- C-C: O=C1[CH]CC(C2CC2)O1 + phenyl radical ([c]1ccccc1); 405
- C-H: O=C1O[C](C2CC2)CC1c1ccccc1 + hydrogen atom ([H]); 396
- C-H: O=C1OC([C]2CC2)CC1c1ccccc1 + hydrogen atom ([H]); 451
- C-H: O=C1OC(C2[CH]C2)CC1c1ccccc1 + hydrogen atom ([H]); 456
- C-H: O=C1OC(C2CC2)[CH]C1c1ccccc1 + hydrogen atom ([H]); 417
- C-H: O=C1OC(C2CC2)C[C]1c1ccccc1 + hydrogen atom ([H]); 342
- C-H: O=C1OC(C2CC2)CC1c1[c]cccc1 + hydrogen atom ([H]); 469
- C-H: O=C1OC(C2CC2)CC1c1c[c]ccc1 + hydrogen atom ([H]); 472
- C-H: O=C1OC(C2CC2)CC1c1cc[c]cc1 + hydrogen atom ([H]); 473

NC(=O)C(N)C(=O)OCBr

- C-N: amino radical ([NH2]) + NC([C]=O)C(=O)OCBr; 432
- C-C: N[C]=O + N[CH]C(=O)OCBr; 281
- C-N: NC(=O)[CH]C(=O)OCBr + amino radical ([NH2]); 332
- C-C: N[CH]C(N)=O + O=[C]OCBr; 319
- C-O: NC(=O)C(N)[C]=O + [O]CBr; 408
- C-O: NC(=O)C(N)C([O])=O + [CH2]Br; 368
- C-Br: [CH2]OC(=O)C(N)C(N)=O + bromine atom ([Br]); 287
- N-H: [NH]C(=O)C(N)C(=O)OCBr + hydrogen atom ([H]); 486
- C-H: N[C](C(N)=O)C(=O)OCBr + hydrogen atom ([H]); 296
- N-H: [NH]C(C(N)=O)C(=O)OCBr + hydrogen atom ([H]); 428
- C-H: NC(=O)C(N)C(=O)O[CH]Br + hydrogen atom ([H]); 419

CCCNC(=O)CCCO

- C-C: methyl radical ([CH3]) + [CH2]CNC(=O)CCCO; 379
- C-C: ethyl radical ([CH2]C) + [CH2]NC(=O)CCCO; 348
- C-N: [CH2]CC + [NH]C(=O)CCCO; 411
- C-N: CCC[NH] + O=[C]CCCO; 412
- C-C: CCCN[C]=O + [CH2]CCO; 378
- C-C: [CH2]C(=O)NCCC + [CH2]CO; 372
- C-C: [CH2]CC(=O)NCCC + [CH2]O; 374
- C-O: [CH2]CCC(=O)NCCC + hydroxyl radical ([OH]); 404
- C-H: [CH2]CCNC(=O)CCCO + hydrogen atom ([H]); 426
- C-H: C[CH]CNC(=O)CCCO + hydrogen atom ([H]); 415
- C-H: CC[CH]NC(=O)CCCO + hydrogen atom ([H]); 393
- N-H: CCC[N]C(=O)CCCO + hydrogen atom ([H]); 456
- C-H: CCCNC(=O)[CH]CCO + hydrogen atom ([H]); 404
- C-H: CCCNC(=O)C[CH]CO + hydrogen atom ([H]); 415
- C-H: CCCNC(=O)CC[CH]O + hydrogen atom ([H]); 387
- O-H: CCCNC(=O)CCC[O] + hydrogen atom ([H]); 443

OCc1ccc2ccc(CO)nc2c1

- C-O: hydroxyl radical ([OH]) + [CH2]c1ccc2ccc(CO)nc2c1; 338
- C-C: [CH2]O + OCc1ccc2cc[c]cc2n1; 417
- C-C: OCc1ccc2cc[c]nc2c1 + [CH2]O; 408
- C-O: [CH2]c1ccc2ccc(CO)cc2n1 + hydroxyl radical ([OH]); 355
- O-H: [O]Cc1ccc2ccc(CO)nc2c1 + hydrogen atom ([H]); 441
- C-H: O[CH]c1ccc2ccc(CO)nc2c1 + hydrogen atom ([H]); 344
- C-H: OCc1[c]cc2ccc(CO)nc2c1 + hydrogen atom ([H]); 476
- C-H: OCc1c[c]c2ccc(CO)nc2c1 + hydrogen atom ([H]); 472
- C-H: OCc1ccc2[c]cc(CO)nc2c1 + hydrogen atom ([H]); 471
- C-H: OCc1ccc2c[c]c(CO)nc2c1 + hydrogen atom ([H]); 475
- C-H: O[CH]c1ccc2ccc(CO)cc2n1 + hydrogen atom ([H]); 330
- O-H: [O]Cc1ccc2ccc(CO)cc2n1 + hydrogen atom ([H]); 449
- C-H: OCc1[c]c2nc(CO)ccc2cc1 + hydrogen atom ([H]); 481

CSC#CCc1ccc([N+](=O)[O-])cc1

- C-S: methyl radical ([CH3]) + O=[N+]([O-])c1ccc(CC#C[S])cc1; 267
- C-S: C[S] + [C]#CCc1ccc([N+](=O)[O-])cc1; 451
- C-C: [C]#CSC + [CH2]c1ccc([N+](=O)[O-])cc1; 415
- C-C: [CH2]C#CSC + O=[N+]([O-])c1cc[c]cc1; 375
- C-H: [CH2]SC#CCc1ccc([N+](=O)[O-])cc1 + hydrogen atom ([H]); 401
- C-H: CSC#C[CH]c1ccc([N+](=O)[O-])cc1 + hydrogen atom ([H]); 322
- C-H: CSC#CCc1[c]cc([N+](=O)[O-])cc1 + hydrogen atom ([H]); 474
- C-H: CSC#CCc1c[c]c([N+](=O)[O-])cc1 + hydrogen atom ([H]); 483
- C-N: CSC#CCc1cc[c]cc1 + O=[N+][O-]; 313

O=CN1CCC(F)C1

- C-N: formyl radical ([CH]=O) + FC1CC[N]C1; 383
- C-F: O=CN1C[CH]CC1 + fluorine atom ([F]); 475
- C-H: O=[C]N1CCC(F)C1 + hydrogen atom ([H]); 394
- C-H: O=CN1[CH]CC(F)C1 + hydrogen atom ([H]); 386
- C-H: O=CN1C[CH]C(F)C1 + hydrogen atom ([H]); 419
- C-H: O=CN1CC[C](F)C1 + hydrogen atom ([H]); 423
- C-H: O=CN1[CH]C(F)CC1 + hydrogen atom ([H]); 378

COCSCF

- C-O: methyl radical ([CH3]) + [O]CSCF; 351
- C-O: methoxy radical (C[O]) + [CH2]SCF; 338
- C-S: [CH2]OC + FC[S]; 302
- C-S: COC[S] + [CH2]F; 317
- C-F: [CH2]SCOC + fluorine atom ([F]); 441
- C-H: [CH2]OCSCF + hydrogen atom ([H]); 407
- C-H: CO[CH]SCF + hydrogen atom ([H]); 395
- C-H: COCS[CH]F + hydrogen atom ([H]); 407